# Calculated reaction thermochemistry (gas phase, 298.15 K, machine-learned potential, ±0.03 eV)

reaction	type	ΔH (eV)
C=CCOC(C=C)C(=O)O + methanol, CO = C=CCOC(C=C)C(=O)OC + water, O	reverse of the hydrolysis of the C(=O)-O bond	-0.217
C=CC(OCC(Br)CBr)C(=O)OC = C=CCOC(C=C)C(=O)OC + bromine, BrBr	reverse of the addition of bromine to the C=C bond	1.273
C=CC(OCCCO)C(=O)OC = C=CCOC(C=C)C(=O)OC + water, O	reverse of the addition of water to the C=C bond	0.454
C=CCOC(Cl)(C=C)C(=O)OC + hydrogen chloride, Cl = C=CCOC(C=C)C(=O)OC + chlorine, ClCl	reverse of the chlorination of a saturated carbon	1.280